Calculated positions (Å) and forces (eV/Å, ±0.009), a distorted molecule. Atoms in the order of the SMILES, hydrogens last

C1=N[C@H]1Oc1ccccc1

Energy above the relaxed shape: 2.926 eV

17
positions, forces
C 2.520 -2.462 0.686 -0.012 -0.048 0.018
N 2.384 -1.976 -0.471 -0.015 0.018 0.013
C 1.844 -1.206 0.715 0.023 0.128 -0.074
O 0.474 -1.207 0.919 -0.977 0.142 0.337
C -0.227 -0.195 0.306 6.374 -0.187 -3.558
C 0.273 0.536 -0.767 1.218 -0.075 -0.691
C -0.519 1.534 -1.330 0.035 0.124 -0.118
C -1.790 1.796 -0.839 -0.595 1.233 -0.943
C -2.279 1.048 0.229 -3.818 6.112 -4.106
C -1.394 0.231 0.555 -3.947 -9.147 11.948
H 2.907 -3.350 1.161 -0.015 0.035 -0.008
H 2.328 -0.267 0.955 -0.002 -0.013 0.001
H 1.247 0.316 -1.175 0.103 0.110 -0.174
H -0.134 2.102 -2.165 -0.014 -0.011 0.015
H -2.398 2.570 -1.284 0.072 0.117 -0.160
H -3.268 1.241 0.619 0.277 -0.405 0.246
H -1.860 -0.533 1.637 1.296 1.866 -2.745

Bond to hydrogen, length, relaxed length, force on H away from its neighbour:
C1–H11 1.079 1.079 -0.038
C3–H12 1.083 1.083 -0.012
C6–H13 1.079 1.079 0.136
C7–H14 1.081 1.081 -0.022
C8–H15 1.080 1.080 0.109
C9–H16 1.080 1.080 -0.237
C10–H17 1.404 1.080 -3.561